**Computed enthalpies of homolysis (isolated molecules, 298.15 K, from a machine-learned potential, ±2 kJ/mol)**

CC(=O)CC(=O)Nc1cccc(C(C)(C)C)c1

bond: radicals formed; enthalpy of homolysis (kJ/mol)
- C-C: [CH3] (methyl radical) + CC(C)(C)c1cccc(NC(=O)C[C]=O)c1; 361
- C-C: C[C]=O (acetyl radical) + [CH2]C(=O)Nc1cccc(C(C)(C)C)c1; 338
- C-C: [CH2]C(C)=O + CC(C)(C)c1cccc(N[C]=O)c1; 346
- C-N: CC(=O)C[C]=O + CC(C)(C)c1cccc([NH])c1; 361
- C-N: CC(=O)CC([NH])=O + CC(C)(C)c1c[c]ccc1; 471
- C-C: CC(=O)CC(=O)Nc1c[c]ccc1 + C[C](C)C (tert-butyl radical); 412
- C-C: C[C](C)c1cccc(NC(=O)CC(C)=O)c1 + [CH3] (methyl radical); 318
- C-H: [CH2]C(=O)CC(=O)Nc1cccc(C(C)(C)C)c1 + [H] (hydrogen atom); 402
- C-H: CC(=O)[CH]C(=O)Nc1cccc(C(C)(C)C)c1 + [H] (hydrogen atom); 377
- N-H: CC(=O)CC(=O)[N]c1cccc(C(C)(C)C)c1 + [H] (hydrogen atom); 413
- C-H: CC(=O)CC(=O)Nc1[c]ccc(C(C)(C)C)c1 + [H] (hydrogen atom); 475
- C-H: CC(=O)CC(=O)Nc1c[c]cc(C(C)(C)C)c1 + [H] (hydrogen atom); 470
- C-H: CC(=O)CC(=O)Nc1cc[c]c(C(C)(C)C)c1 + [H] (hydrogen atom); 469
- C-H: [CH2]C(C)(C)c1cccc(NC(=O)CC(C)=O)c1 + [H] (hydrogen atom); 427
- C-H: CC(=O)CC(=O)Nc1[c]c(C(C)(C)C)ccc1 + [H] (hydrogen atom); 467

O=C(C=Cc1ccc(Cl)cc1)OCC(F)F

- C-C: O=[C]OCC(F)F + [CH]=Cc1ccc(Cl)cc1; 453
- C-C: [CH]=CC(=O)OCC(F)F + Clc1cc[c]cc1; 501
- C-Cl: O=C(C=Cc1cc[c]cc1)OCC(F)F + [Cl] (chlorine atom); 406
- C-O: O=[C]C=Cc1ccc(Cl)cc1 + [O]CC(F)F; 418
- C-O: [O]C(=O)C=Cc1ccc(Cl)cc1 + [CH2]C(F)F; 374
- C-C: [CH2]OC(=O)C=Cc1ccc(Cl)cc1 + F[CH]F; 386
- C-F: O=C(C=Cc1ccc(Cl)cc1)OC[CH]F + [F] (fluorine atom); 500
- C-H: O=C([C]=Cc1ccc(Cl)cc1)OCC(F)F + [H] (hydrogen atom); 472
- C-H: O=C(C=[C]c1ccc(Cl)cc1)OCC(F)F + [H] (hydrogen atom); 442
- C-H: O=C(C=Cc1[c]cc(Cl)cc1)OCC(F)F + [H] (hydrogen atom); 471
- C-H: O=C(C=Cc1c[c]c(Cl)cc1)OCC(F)F + [H] (hydrogen atom); 480
- C-H: O=C(C=Cc1ccc(Cl)cc1)O[CH]C(F)F + [H] (hydrogen atom); 416
- C-H: O=C(C=Cc1ccc(Cl)cc1)OC[C](F)F + [H] (hydrogen atom); 428

CN(CCO)C(=O)CF

- C-N: [CH3] (methyl radical) + O=C(CF)[N]CCO; 376
- C-N: C[N]C(=O)CF + [CH2]CO; 387
- C-C: [CH2]N(C)C(=O)CF + [CH2]O; 342
- C-O: [CH2]CN(C)C(=O)CF + [OH] (hydroxyl radical); 405
- C-N: C[N]CCO + O=[C]CF; 381
- C-C: CN([C]=O)CCO + [CH2]F; 357
- C-F: [CH2]C(=O)N(C)CCO + [F] (fluorine atom); 443
- C-H: [CH2]N(CCO)C(=O)CF + [H] (hydrogen atom); 392
- C-H: CN([CH]CO)C(=O)CF + [H] (hydrogen atom); 402
- C-H: CN(C[CH]O)C(=O)CF + [H] (hydrogen atom); 385
- O-H: CN(CC[O])C(=O)CF + [H] (hydrogen atom); 443
- C-H: CN(CCO)C(=O)[CH]F + [H] (hydrogen atom); 397

O=C(Cc1ccco1)C(=O)CC(F)(F)F

- C-C: O=[C]C(=O)CC(F)(F)F + [CH2]c1ccco1; 290
- C-C: [CH2]C(=O)C(=O)CC(F)(F)F + [c]1ccco1; 435
- C-C: O=[C]Cc1ccco1 + O=[C]CC(F)(F)F; 312
- C-C: O=[C]C(=O)Cc1ccco1 + [CH2]C(F)(F)F; 347
- C-C: [CH2]C(=O)C(=O)Cc1ccco1 + F[C](F)F; 378
- C-F: O=C(C[C](F)F)C(=O)Cc1ccco1 + [F] (fluorine atom); 529
- C-H: O=C([CH]c1ccco1)C(=O)CC(F)(F)F + [H] (hydrogen atom); 318
- C-H: O=C(Cc1[c]cco1)C(=O)CC(F)(F)F + [H] (hydrogen atom); 505
- C-H: O=C(Cc1c[c]co1)C(=O)CC(F)(F)F + [H] (hydrogen atom); 503
- C-H: O=C(Cc1cc[c]o1)C(=O)CC(F)(F)F + [H] (hydrogen atom); 503
- C-H: O=C([CH]C(F)(F)F)C(=O)Cc1ccco1 + [H] (hydrogen atom); 409

CCC1CCCCC1C(C)C

- C-C: [CH3] (methyl radical) + [CH2]C1CCCCC1C(C)C; 369
- C-C: [CH2]C (ethyl radical) + CC(C)C1[CH]CCCC1; 359
- C-C: CCC1[CH]CCCC1 + C[CH]C (isopropyl radical); 351
- C-C: C[CH]C1CCCCC1CC + [CH3] (methyl radical); 360
- C-H: [CH2]CC1CCCCC1C(C)C + [H] (hydrogen atom); 422
- C-H: C[CH]C1CCCCC1C(C)C + [H] (hydrogen atom); 408
- C-H: CC[C]1CCCCC1C(C)C + [H] (hydrogen atom); 404
- C-H: CCC1[CH]CCCC1C(C)C + [H] (hydrogen atom); 412
- C-H: CCC1C[CH]CCC1C(C)C + [H] (hydrogen atom); 414
- C-H: CCC1CC[CH]CC1C(C)C + [H] (hydrogen atom); 414
- C-H: CCC1CCC[CH]C1C(C)C + [H] (hydrogen atom); 412
- C-H: CCC1CCCC[C]1C(C)C + [H] (hydrogen atom); 406
- C-H: CCC1CCCCC1[C](C)C + [H] (hydrogen atom); 397
- C-H: [CH2]C(C)C1CCCCC1CC + [H] (hydrogen atom); 425

CN(C)c1cscc1C1CC1

- C-N: [CH3] (methyl radical) + C[N]c1cscc1C1CC1; 281
- C-N: C[N]C + [c]1cscc1C1CC1; 401
- C-C: CN(C)c1[c]csc1 + [CH]1CC1; 476
- C-H: [CH2]N(C)c1cscc1C1CC1 + [H] (hydrogen atom); 387
- C-H: CN(C)c1[c]scc1C1CC1 + [H] (hydrogen atom); 492
- C-H: CN(C)c1cs[c]c1C1CC1 + [H] (hydrogen atom); 489
- C-H: CN(C)c1cscc1[C]1CC1 + [H] (hydrogen atom); 409
- C-H: CN(C)c1cscc1C1[CH]C1 + [H] (hydrogen atom); 453

CSC(=O)COC(F)(F)F

- C-S: [CH3] (methyl radical) + O=C([S])COC(F)(F)F; 328
- C-S: C[S] + O=[C]COC(F)(F)F; 318
- C-C: CS[C]=O + [CH2]OC(F)(F)F; 334
- C-O: [CH2]C(=O)SC + [O]C(F)(F)F; 375
- C-O: CSC(=O)C[O] + F[C](F)F; 430
- C-F: CSC(=O)CO[C](F)F + [F] (fluorine atom); 534
- C-H: [CH2]SC(=O)COC(F)(F)F + [H] (hydrogen atom); 402
- C-H: CSC(=O)[CH]OC(F)(F)F + [H] (hydrogen atom); 383

COC(N)(CC=O)OC

- C-O: [CH3] (methyl radical) + COC(N)([O])CC=O; 348
- C-O: C[O] (methoxy radical) + CO[C](N)CC=O; 373
- C-N: CO[C](CC=O)OC + [NH2] (amino radical); 377
- C-C: CO[C](N)OC + [CH2]C=O; 335
- C-C: [CH2]C(N)(OC)OC + [CH]=O (formyl radical); 354
- C-H: [CH2]OC(N)(CC=O)OC + [H] (hydrogen atom); 413
- N-H: COC([NH])(CC=O)OC + [H] (hydrogen atom); 439
- C-H: COC(N)([CH]C=O)OC + [H] (hydrogen atom); 402
- C-H: COC(N)(C[C]=O)OC + [H] (hydrogen atom); 376